Calculated conformers (isolated molecules, atoms numbered as in the SMILES, hydrogens last, ±0.1 kcal/mol)

CC(=O)OCC(=O)/C=C\S(C)(=O)=O:

conformer,shape,ΔE (kcal/mol)
1,C1-C2-O4-C5 -179°; C2-O4-C5-C6 62°; O4-C5-C6-O7 36°; C5-C6-C8-C9 -103°; C8-C9-S10-C11 -85°,0.00
2,C1-C2-O4-C5 179°; C2-O4-C5-C6 -71°; O4-C5-C6-O7 -175°; C5-C6-C8-C9 -73°; C8-C9-S10-C11 -125°,0.19
3,C1-C2-O4-C5 -177°; C2-O4-C5-C6 -72°; O4-C5-C6-O7 178°; C5-C6-C8-C9 -100°; C8-C9-S10-C11 -88°,0.39
4,C1-C2-O4-C5 -178°; C2-O4-C5-C6 -73°; O4-C5-C6-O7 -178°; C5-C6-C8-C9 -94°; C8-C9-S10-C11 -97°,0.50
5,C1-C2-O4-C5 -176°; C2-O4-C5-C6 174°; O4-C5-C6-O7 171°; C5-C6-C8-C9 -106°; C8-C9-S10-C11 -88°,2.09

CC(C)(C)/C=C/C(=O)CCF:

conformer,shape,ΔE (kcal/mol)
1,C1-C2-C5-C6 0°; C5-C6-C7-O8 -180°; C6-C7-C9-C10 180°; C7-C9-C10-F11 -180°,0.00
2,C1-C2-C5-C6 0°; C5-C6-C7-O8 1°; C6-C7-C9-C10 180°; C7-C9-C10-F11 179°,0.39
3,C1-C2-C5-C6 -118°; C5-C6-C7-O8 -174°; C6-C7-C9-C10 160°; C7-C9-C10-F11 -72°,0.82
4,C1-C2-C5-C6 -118°; C5-C6-C7-O8 -169°; C6-C7-C9-C10 -98°; C7-C9-C10-F11 70°,0.86

CC(C)(C)/C=C\C(=O)CCF:

conformer,shape,ΔE (kcal/mol)
1,C1-C2-C5-C6 -61°; C5-C6-C7-O8 -1°; C6-C7-C9-C10 -180°; C7-C9-C10-F11 179°,0.00
2,C1-C2-C5-C6 -178°; C5-C6-C7-O8 -3°; C6-C7-C9-C10 160°; C7-C9-C10-F11 -73°,0.54
3,C1-C2-C5-C6 170°; C5-C6-C7-O8 20°; C6-C7-C9-C10 -106°; C7-C9-C10-F11 66°,0.93

CC(C)(C)/C=C/C(=O)COC(F)(F)F:

conformer,shape,ΔE (kcal/mol)
1,C1-C2-C5-C6 122°; C5-C6-C7-O8 3°; C6-C7-C9-O10 15°; C7-C9-O10-C11 -177°; C9-O10-C11-F12 -180°,0.00
2,C1-C2-C5-C6 -2°; C5-C6-C7-O8 -7°; C6-C7-C9-O10 -20°; C7-C9-O10-C11 -88°; C9-O10-C11-F12 53°,0.06
3,C1-C2-C5-C6 122°; C5-C6-C7-O8 -166°; C6-C7-C9-O10 43°; C7-C9-O10-C11 80°; C9-O10-C11-F12 -55°,0.82
4,C1-C2-C5-C6 -1°; C5-C6-C7-O8 168°; C6-C7-C9-O10 -56°; C7-C9-O10-C11 165°; C9-O10-C11-F12 56°,0.83
5,C1-C2-C5-C6 -121°; C5-C6-C7-O8 0°; C6-C7-C9-O10 180°; C7-C9-O10-C11 179°; C9-O10-C11-F12 180°,1.24

CC(C)(C)/C=C\C(=O)C[N+](=O)[O-]:

conformer,shape,ΔE (kcal/mol)
1,C1-C2-C5-C6 -176°; C5-C6-C7-O8 -9°; C6-C7-C9-N10 -178°; C7-C9-N10-O11 -91°,0.00
2,C1-C2-C5-C6 -48°; C5-C6-C7-O8 -23°; C6-C7-C9-N10 -34°; C7-C9-N10-O11 -72°,0.04
3,C1-C2-C5-C6 54°; C5-C6-C7-O8 13°; C6-C7-C9-N10 29°; C7-C9-N10-O11 74°,0.07
4,C1-C2-C5-C6 3°; C5-C6-C7-O8 64°; C6-C7-C9-N10 32°; C7-C9-N10-O11 76°,0.78

CC(C)(C)/C=C/C(=O)Cc1ccc([N+](=O)[O-])cc1:

conformer,shape,ΔE (kcal/mol)
1,C1-C2-C5-C6 -119°; C5-C6-C7-O8 -177°; C6-C7-C9-C10 -79°; C7-C9-C10-C11 -54°; C12-C13-N14-O15 1°,0.00
2,C1-C2-C5-C6 -120°; C5-C6-C7-O8 -177°; C6-C7-C9-C10 -75°; C7-C9-C10-C11 -48°; C12-C13-N14-O15 -2°,0.02
3,C1-C2-C5-C6 -121°; C5-C6-C7-O8 3°; C6-C7-C9-C10 -75°; C7-C9-C10-C11 -62°; C12-C13-N14-O15 -1°,0.41
4,C1-C2-C5-C6 -120°; C5-C6-C7-O8 4°; C6-C7-C9-C10 -65°; C7-C9-C10-C11 121°; C12-C13-N14-O15 2°,0.42